## Calculated electron affinities of radicals (isolated molecules, 298.15 K, ±1.9 kJ/mol)

| radical | anion | electron affinity (kJ/mol) |
| --- | --- | --- |
| [O]N=CC1CCCCC1 | [O-]N=CC1CCCCC1 | 142.7 |
| N#C[CH]CC=[N+]=[N-] | N#C[CH-]CC=[N+]=[N-] | 171.9 |
| [O]CC1CCCO1 | [O-]CC1CCCO1 | 190.0 |
| [O]CCC=CC1CO1 | [O-]CCC=CC1CO1 | 209.6 |
| C[Si](C)(C)[CH]C(=O)S | C[Si](C)(C)[CH-]C(=O)S | 247.1 |
| C[Si](C)(C)CC(=O)[S] | C[Si](C)(C)CC(=O)[S-] | 278.0 |
| CC[N]C(=O)C(N)Br | CC[N-]C(=O)C(N)Br | 304.8 |
| [C]#CCC(=S)C(=O)OC | [C-]#CCC(=S)C(=O)OC | 330.5 |